## Heats of reaction (computed, gas phase, 298.15 K, from a machine-learned potential, ±3 kJ/mol)

reaction: ΔH (kJ/mol); ΔG (kJ/mol)
- COC(=O)N1CCCC1 + ClCl → COC(=O)N1CCC(Cl)C1 + Cl: -127; -123
- COC(=O)N1CCCC1 + O → CO + O=C(O)N1CCCC1: 17; 12